Proton affinities (computed, isolated molecules, 298.15 K, machine-learned potential, ±1.9 kJ/mol)

NC1CCN=N1:

ion formed	atom	proton affinity (kJ/mol)
[NH3+]C1CCN=N1	N	874.7

NCC1CCN=N1:

ion formed	atom	proton affinity (kJ/mol)
[NH3+]CC1CCN=N1	N	917.8

OB(O)C1CCN=N1:

ion formed	atom	proton affinity (kJ/mol)
OB([OH2+])C1CCN=N1	O	734.8

c1ccc(OC2CCN=N2)cc1:

ion formed	atom	proton affinity (kJ/mol)
c1ccc([OH+]C2CCN=N2)cc1	O	782.9